# Calculated vibrations (isolated molecules, harmonic)

## C[Si](C)(C)[C@]1(O[C@H]2CCC[C@H](NC(=O)c3csnn3)C2)CCON1, C15H26N4O3SSi

Frequencies (harmonic, cm-1): 13, 21, 36, 42, 51, 61, 77, 89, 114, 120, 130, 143, 155, 158, 166, 178, 186, 189, 200, 202, 223, 241, 261, 279, 287, 292, 352, 357, 382, 397, 432, 478, 481, 485, 505, 518, 555, 559, 586, 635, 651, 661, 681, 700, 702, 710, 761, 766, 775, 780, 792, 799, 821, 837, 839, 847, 863, 864, 867, 872, 884, 898, 907, 926, 938, 955, 976, 979, 1008, 1030, 1044, 1052, 1063, 1079, 1094, 1109, 1135, 1139, 1159, 1171, 1202, 1236, 1252, 1255, 1261, 1269, 1284, 1286, 1292, 1297, 1304, 1310, 1329, 1337, 1346, 1364, 1368, 1373, 1386, 1392, 1402, 1421, 1425, 1458, 1462, 1464, 1469, 1470, 1478, 1480, 1492, 1497, 1497, 1511, 1513, 1522, 1591, 1732, 3022, 3027, 3028, 3028, 3034, 3036, 3042, 3046, 3061, 3072, 3084, 3086, 3089, 3102, 3105, 3108, 3110, 3113, 3115, 3117, 3119, 3120, 3147, 3270, 3487, 3609
Zero-point energy: 258.7 kcal/mol
Entropy at 298.15 K (vibrations below 60 cm^-1 counted as 60): 720.3 J/(mol K)
Rotational constants (GHz): 0.478, 0.088, 0.080

## C[Si](C)(C)[C@]1(O[C@H]2CCC[C@@H](NC(=O)c3csnn3)C2)CCON1, C15H26N4O3SSi

Frequencies (harmonic, cm-1): 16, 22, 26, 39, 48, 70, 79, 91, 106, 114, 127, 141, 148, 156, 167, 176, 182, 200, 208, 220, 224, 229, 250, 265, 282, 284, 319, 340, 368, 402, 437, 460, 469, 483, 502, 517, 535, 560, 581, 610, 638, 652, 683, 696, 700, 706, 762, 764, 769, 774, 805, 810, 829, 838, 845, 862, 863, 866, 869, 892, 895, 898, 926, 940, 949, 956, 984, 1000, 1014, 1038, 1055, 1069, 1080, 1085, 1094, 1120, 1123, 1153, 1173, 1184, 1190, 1224, 1236, 1246, 1250, 1282, 1288, 1289, 1292, 1299, 1302, 1306, 1323, 1328, 1348, 1356, 1371, 1378, 1382, 1390, 1412, 1419, 1430, 1457, 1460, 1462, 1468, 1474, 1479, 1483, 1490, 1494, 1498, 1508, 1515, 1524, 1584, 1729, 3012, 3023, 3024, 3025, 3029, 3030, 3030, 3043, 3053, 3055, 3065, 3078, 3088, 3099, 3100, 3102, 3106, 3107, 3111, 3113, 3118, 3121, 3139, 3269, 3446, 3604
Zero-point energy: 258.4 kcal/mol
Entropy at 298.15 K (vibrations below 60 cm^-1 counted as 60): 722.9 J/(mol K)
Rotational constants (GHz): 0.392, 0.091, 0.080

## C[Si](C)(C)[C@]1(O[C@@H]2CCC[C@@H](NC(=O)c3csnn3)C2)CCON1, C15H26N4O3SSi

Frequencies (harmonic, cm-1): 14, 20, 28, 37, 46, 66, 75, 92, 112, 123, 134, 147, 155, 160, 173, 184, 190, 201, 210, 220, 222, 229, 249, 264, 275, 313, 327, 349, 373, 383, 429, 467, 487, 500, 510, 519, 565, 576, 582, 637, 647, 676, 682, 696, 699, 706, 761, 765, 769, 775, 805, 807, 826, 838, 847, 862, 863, 865, 867, 878, 895, 898, 917, 919, 936, 954, 993, 1002, 1019, 1024, 1047, 1052, 1072, 1075, 1094, 1106, 1111, 1136, 1174, 1178, 1189, 1223, 1232, 1246, 1257, 1281, 1288, 1289, 1292, 1298, 1300, 1320, 1328, 1336, 1341, 1369, 1372, 1375, 1380, 1392, 1410, 1425, 1436, 1458, 1459, 1463, 1469, 1474, 1478, 1481, 1488, 1492, 1497, 1509, 1513, 1523, 1585, 1735, 3025, 3025, 3026, 3028, 3029, 3034, 3043, 3051, 3055, 3061, 3064, 3078, 3085, 3102, 3104, 3106, 3109, 3111, 3112, 3114, 3118, 3121, 3139, 3271, 3456, 3587
Zero-point energy: 258.7 kcal/mol
Entropy at 298.15 K (vibrations below 60 cm^-1 counted as 60): 717.4 J/(mol K)
Rotational constants (GHz): 0.291, 0.123, 0.108

## C[Si](C)(C)C1(OCc2cccnn2)CCCCCC1, C15H26N2OSi

Frequencies (harmonic, cm-1): 19, 22, 48, 67, 75, 103, 122, 133, 148, 167, 176, 185, 193, 202, 209, 226, 232, 252, 260, 272, 294, 335, 338, 371, 374, 433, 460, 475, 504, 523, 616, 630, 643, 675, 681, 693, 701, 759, 761, 767, 776, 803, 813, 836, 855, 858, 862, 867, 872, 896, 919, 961, 980, 995, 1014, 1030, 1035, 1043, 1050, 1066, 1068, 1098, 1108, 1136, 1150, 1171, 1180, 1198, 1205, 1228, 1252, 1259, 1281, 1286, 1288, 1293, 1299, 1311, 1315, 1360, 1379, 1382, 1386, 1390, 1395, 1402, 1436, 1457, 1457, 1459, 1467, 1471, 1474, 1475, 1486, 1490, 1493, 1497, 1507, 1512, 1513, 1604, 1627, 3012, 3015, 3018, 3019, 3020, 3026, 3027, 3028, 3028, 3036, 3053, 3057, 3063, 3065, 3069, 3075, 3080, 3102, 3105, 3110, 3112, 3118, 3118, 3191, 3207, 3229
Zero-point energy: 244.3 kcal/mol
Entropy at 298.15 K (vibrations below 60 cm^-1 counted as 60): 625.0 J/(mol K)
Rotational constants (GHz): 0.513, 0.211, 0.181

## C[Si](C)(C)[C@]1(Oc2[nH]ccc2C#N)CCC[C@@H](S(C)(=O)=O)SC1, C15H24N2O3S2Si

Frequencies (harmonic, cm-1): 26, 29, 29, 40, 69, 80, 87, 102, 129, 134, 150, 152, 160, 170, 176, 179, 183, 187, 200, 204, 217, 229, 257, 259, 271, 294, 301, 319, 340, 351, 356, 377, 412, 448, 497, 503, 516, 539, 542, 599, 608, 625, 654, 673, 682, 684, 695, 704, 706, 710, 732, 756, 760, 765, 776, 783, 824, 858, 864, 866, 867, 873, 905, 916, 940, 960, 976, 982, 1006, 1048, 1078, 1082, 1106, 1114, 1158, 1176, 1188, 1191, 1213, 1248, 1270, 1278, 1284, 1290, 1293, 1302, 1311, 1318, 1330, 1352, 1374, 1381, 1390, 1394, 1424, 1440, 1457, 1458, 1461, 1463, 1464, 1469, 1474, 1480, 1490, 1499, 1505, 1508, 1532, 1622, 2278, 3025, 3030, 3030, 3040, 3044, 3046, 3048, 3056, 3064, 3086, 3090, 3100, 3102, 3104, 3108, 3113, 3117, 3125, 3134, 3167, 3183, 3265, 3285, 3562
Zero-point energy: 236.4 kcal/mol
Entropy at 298.15 K (vibrations below 60 cm^-1 counted as 60): 720.7 J/(mol K)
Rotational constants (GHz): 0.324, 0.144, 0.115

## C[Si](C)(C)[C@]1(S(=O)(=O)Nc2nc[nH]n2)NC[C@](N)(/C=C/F)[C@@H]1Cl, C11H20ClFN6O2SSi

Frequencies (harmonic, cm-1): 25, 44, 46, 54, 59, 72, 100, 115, 124, 129, 142, 148, 151, 162, 184, 193, 198, 209, 225, 232, 240, 242, 259, 274, 287, 301, 319, 338, 357, 362, 379, 403, 418, 454, 461, 512, 526, 555, 580, 606, 628, 649, 664, 670, 695, 697, 709, 728, 739, 773, 788, 809, 829, 851, 859, 866, 872, 877, 881, 904, 915, 924, 945, 961, 994, 1024, 1033, 1048, 1074, 1111, 1116, 1124, 1169, 1186, 1187, 1209, 1255, 1259, 1278, 1289, 1295, 1301, 1302, 1313, 1329, 1352, 1371, 1393, 1412, 1439, 1450, 1460, 1461, 1465, 1469, 1476, 1486, 1494, 1502, 1532, 1581, 1664, 1726, 3026, 3030, 3034, 3056, 3094, 3101, 3118, 3124, 3136, 3140, 3150, 3153, 3222, 3241, 3274, 3473, 3545, 3557, 3591, 3678
Zero-point energy: 208.8 kcal/mol
Entropy at 298.15 K (vibrations below 60 cm^-1 counted as 60): 707.7 J/(mol K)
Rotational constants (GHz): 0.281, 0.191, 0.139